Isomers of C6H7NO5, calculated (isolated molecules, 298.15 K, machine-learned potential, ±0.2 kcal/mol)

| isomer | enthalpy above the lowest of these (kcal/mol) |
| --- | --- |
| CC(=O)[C@H](O)/C=C\C(=O)[N+](=O)[O-] | 1.1 |
| CC(=O)[C@H](O)/C=C/C(=O)[N+](=O)[O-] | 0.0 |